**Geometry, computed (gas phase, Å, at the energy minimum)**

NC[C@H]1CCc2cccc(CCO)c21, C12H17NO:

31
NC[C@H]1CCc2cccc(CCO)c21 C12H17NO
H 1.8268 2.5275 0.1716
H -1.0185 3.0307 -2.4320
H -2.7268 -0.3620 -1.9292
C -1.3610 2.2316 -1.7642
H 0.6757 -1.8082 2.6081
C 1.4771 -0.2127 0.3140
H 0.5929 1.3425 -1.7501
C 2.0438 -1.5047 0.9339
H -1.8189 -3.2077 1.1395
C -2.0396 -0.7422 -1.1840
H 0.9382 -3.2641 1.6594
H 2.0738 0.1083 -0.5435
H 2.4819 0.9330 1.8197
C -2.4175 -1.8255 -0.4035
C -0.2950 -1.7608 0.6883
H 2.4195 -2.1476 0.1375
H 2.8623 -1.3121 1.6273
C 0.8331 -2.1823 1.5929
H 1.0513 2.8907 1.5444
O -1.4396 2.6881 -0.4347
C 0.0763 -0.6486 -0.0794
C -1.5399 -2.3482 0.5447
H 0.7722 0.6573 2.1497
H -0.4861 0.7125 -2.9795
N 1.1045 2.2024 0.8037
C 1.4869 0.9030 1.3628
H -2.3733 1.9647 -2.0722
H -3.3905 -2.2749 -0.5454
C -0.4344 1.0299 -1.9345
C -0.7898 -0.1283 -1.0394
H -0.5853 2.5077 -0.0056

Rotational constants (GHz): 0.881, 0.685, 0.443

NC[C@H]1CCc2ncoc2[C@H]([N+](=O)[O-])C1, C9H13N3O3:

28
NC[C@H]1CCc2ncoc2[C@H]([N+](=O)[O-])C1 C9H13N3O3
C 0.7526 -0.0083 1.5339
H -1.4892 -1.1173 0.5334
N -2.3235 2.1984 1.2294
H 1.0928 0.6151 2.3637
C -1.2865 1.3968 1.8702
C 2.1619 -2.6534 -1.9824
O 0.9079 -2.2535 -2.2628
C 0.6284 -1.3293 -1.2834
C -1.2637 -0.2089 -0.0302
H -0.6437 1.9746 2.5436
H 2.5889 -3.4018 -2.6255
C 1.7155 -1.2201 -0.4842
H -1.3917 -1.2753 -1.8923
C -0.3979 0.7140 0.8289
H 0.3752 -0.9356 1.9748
O 0.4936 1.1714 -2.3226
H 0.0237 1.5038 0.1954
C 1.9704 -0.3135 0.6682
N 2.6972 -2.0911 -0.9534
H -2.2068 0.2943 -0.2392
N -0.5788 0.5951 -2.2457
H 2.7499 -0.7707 1.2768
H -1.7779 0.6310 2.4760
H -1.9130 3.0018 0.7712
O -1.6166 0.9561 -2.7738
H -2.9768 2.5532 1.9133
H 2.3827 0.6234 0.2828
C -0.6744 -0.6501 -1.3660

Rotational constants (GHz): 0.935, 0.505, 0.377